Calculated electron affinities of radicals (gas phase, 298.15 K, from a machine-learned potential, ±0.5 kcal/mol)

radical: anion, electron affinity (kcal/mol)
C=CC[C](C)S(C)(=O)=O: C=CC[C-](C)S(C)(=O)=O, 43.2
[CH2]S(=O)(=O)C(C)CC=C: C=CCC(C)S([CH2-])(=O)=O, 53.6